**Computed effects of one substituent (gas phase, 298.15 K, ±0.5 kcal/mol)**

Bond dissociation enthalpy:

{"substituent": "trimethylsilyl", "molecule": "CC(C)c1ccc([Si](C)(C)C)[nH]1", "product": "CC(C)c1c[c]c([Si](C)(C)C)[nH]1 + [H]", "bond_dissociation_enthalpy_kcal_per_mol": 118.3}
{"substituent": "silyl", "molecule": "CC(C)c1ccc([SiH3])[nH]1", "product": "CC(C)c1c[c]c([SiH3])[nH]1 + [H]", "bond_dissociation_enthalpy_kcal_per_mol": 118.4}
{"substituent": "dimethylphosphino", "molecule": "CC(C)c1ccc(P(C)C)[nH]1", "product": "CC(C)c1c[c]c(P(C)C)[nH]1 + [H]", "bond_dissociation_enthalpy_kcal_per_mol": 118.6}
{"substituent": "cyclopropyl", "molecule": "CC(C)c1ccc(C2CC2)[nH]1", "product": "CC(C)c1c[c]c(C2CC2)[nH]1 + [H]", "bond_dissociation_enthalpy_kcal_per_mol": 119.1}
{"substituent": "hydroxymethyl", "molecule": "CC(C)c1ccc(CO)[nH]1", "product": "CC(C)c1c[c]c(CO)[nH]1 + [H]", "bond_dissociation_enthalpy_kcal_per_mol": 119.2}
{"substituent": "dimethylamino", "molecule": "CC(C)c1ccc(N(C)C)[nH]1", "product": "CC(C)c1c[c]c(N(C)C)[nH]1 + [H]", "bond_dissociation_enthalpy_kcal_per_mol": 119.3}
{"substituent": "mercapto", "molecule": "CC(C)c1ccc(S)[nH]1", "product": "CC(C)c1c[c]c(S)[nH]1 + [H]", "bond_dissociation_enthalpy_kcal_per_mol": 119.7}
{"substituent": "methylsulfonyl", "molecule": "CC(C)c1ccc(S(C)(=O)=O)[nH]1", "product": "CC(C)c1c[c]c(S(C)(=O)=O)[nH]1 + [H]", "bond_dissociation_enthalpy_kcal_per_mol": 120.4}

Deprotonation enthalpy:

{"substituent": "4-pyridyl", "molecule": "CC(Nc1ccncc1)C(=O)O", "product": "CC(Nc1ccncc1)C(=O)[O-]", "deprotonation_enthalpy_kcal_per_mol": 327.7}
{"substituent": "ethynyl", "molecule": "C#CNC(C)C(=O)O", "product": "C#CNC(C)C(=O)[O-]", "deprotonation_enthalpy_kcal_per_mol": 332.0}
{"substituent": "2-furyl", "molecule": "CC(Nc1ccco1)C(=O)O", "product": "CC(Nc1ccco1)C(=O)[O-]", "deprotonation_enthalpy_kcal_per_mol": 332.0}
{"substituent": "methoxycarbonyl", "molecule": "COC(=O)NC(C)C(=O)O", "product": "COC(=O)NC(C)C(=O)[O-]", "deprotonation_enthalpy_kcal_per_mol": 332.4}
{"substituent": "4-methoxyphenyl", "molecule": "COc1ccc(NC(C)C(=O)O)cc1", "product": "COc1ccc(NC(C)C(=O)[O-])cc1", "deprotonation_enthalpy_kcal_per_mol": 333.2}
{"substituent": "H", "molecule": "CC(N)C(=O)O (alanine)", "product": "CC(N)C(=O)[O-]", "deprotonation_enthalpy_kcal_per_mol": 341.8}

{"substituent": "carboxy", "molecule": "O=C(O)C1CN=NN1", "product": "O=C(O)C1CN=N[N-]1", "deprotonation_enthalpy_kcal_per_mol": 339.8}
{"substituent": "nitro", "molecule": "O=[N+]([O-])C1CN=NN1", "product": "O=[N+]([O-])C1CN=N[N-]1", "deprotonation_enthalpy_kcal_per_mol": 342.6}
{"substituent": "4-nitrophenyl", "molecule": "O=[N+]([O-])c1ccc(C2CN=NN2)cc1", "product": "O=[N+]([O-])c1ccc(C2CN=N[N-]2)cc1", "deprotonation_enthalpy_kcal_per_mol": 344.9}
{"substituent": "cyanomethyl", "molecule": "N#CCC1CN=NN1", "product": "N#CCC1CN=N[N-]1", "deprotonation_enthalpy_kcal_per_mol": 346.7}
{"substituent": "fluoromethyl", "molecule": "FCC1CN=NN1", "product": "FCC1CN=N[N-]1", "deprotonation_enthalpy_kcal_per_mol": 353.3}
{"substituent": "silyl", "molecule": "[SiH3]C1CN=NN1", "product": "[SiH3]C1CN=N[N-]1", "deprotonation_enthalpy_kcal_per_mol": 353.9}
{"substituent": "propynyl", "molecule": "CC#CC1CN=NN1", "product": "CC#CC1CN=N[N-]1", "deprotonation_enthalpy_kcal_per_mol": 356.7}
{"substituent": "isopropyl", "molecule": "CC(C)C1CN=NN1", "product": "CC(C)C1CN=N[N-]1", "deprotonation_enthalpy_kcal_per_mol": 357.9}